Computed geometry (isolated molecules, Å, at the energy minimum)

CN/C(=C\c1ccccc1)c1ccon1, C12H12N2O

Rotational constants (GHz): 1.619, 0.298, 0.267

27
CN/C(=C\c1ccccc1)c1ccon1 C12H12N2O
H -0.172 -3.422 3.140
C -0.843 -0.794 -2.098
C -0.232 1.061 -0.600
C 1.257 -1.602 0.051
N -0.761 3.114 -1.736
C -0.108 0.427 0.591
H -0.692 5.648 0.222
H -0.910 -1.132 2.607
H 1.491 -4.559 1.696
C -0.448 2.516 -0.610
H 1.679 -1.078 -0.796
H -1.197 -0.805 -3.126
H 2.422 -3.370 -0.266
C 1.163 -3.556 1.462
C -0.188 -1.628 1.971
C 1.680 -2.889 0.357
H -0.093 3.283 1.485
C 0.305 -0.954 0.847
C -0.349 3.457 0.457
H -1.695 -0.930 -1.428
O -0.879 4.464 -1.445
C -0.633 4.636 -0.136
N -0.185 0.481 -1.855
C 0.229 -2.917 2.272
H -0.362 1.162 -2.576
H -0.309 1.023 1.471
H -0.170 -1.637 -1.958

CN/C(=C/c1ccnnc1)[C@H]1[C@@H](C[C@H]2CCOC2)CC[C@H]1C, C18H27N3O

Rotational constants (GHz): 0.274, 0.269, 0.178

49
CN/C(=C/c1ccnnc1)[C@H]1[C@@H](C[C@H]2CCOC2)CC[C@H]1C C18H27N3O
C -3.082 -1.678 0.082
H 1.162 1.527 1.406
C 0.754 -0.687 3.202
H 2.560 -0.560 1.288
H 0.973 -3.093 0.945
H -2.824 1.612 -0.472
N -4.172 0.744 0.773
C -1.377 -0.609 -1.368
H -4.631 -2.401 1.397
H -0.472 -0.850 1.415
O 1.817 -1.511 3.672
H 3.149 2.118 0.384
H 1.499 -1.001 -3.954
N 0.677 0.045 -2.372
H 1.637 -3.569 3.625
H -0.530 2.445 -2.883
C 0.008 1.239 -0.345
C -4.160 -1.538 0.949
C -3.145 0.663 -0.065
H 0.639 -2.034 -2.795
H -0.838 1.250 0.335
H 3.008 0.937 -0.885
H 1.599 0.350 -2.121
H -1.425 -1.438 -2.062
H 2.161 3.716 -1.058
H 0.087 3.329 -0.031
C 1.299 0.973 0.473
C -2.508 -0.531 -0.446
C 2.436 1.667 -0.305
C 1.575 -0.483 0.819
H 1.620 -1.069 -0.104
C 0.259 2.665 -0.884
H 1.912 2.481 -2.270
H -0.218 -3.064 2.249
H -1.684 3.134 -1.736
C 0.635 -1.061 -3.300
H 1.064 0.350 3.328
C -0.279 0.189 -1.390
H 2.795 -2.867 2.486
C -0.634 3.113 -2.028
H -0.363 4.119 -2.348
C 0.534 -1.100 1.753
C 1.810 -2.740 2.940
C 0.707 -2.615 1.886
H -0.264 -1.001 -3.913
H -0.151 -0.856 3.795
C 1.761 2.716 -1.215
N -4.686 -0.367 1.303
H -2.692 -2.659 -0.157

CN/C(=C\c1ccnnc1)[C@H]1[C@H](C[C@H]2CCOC2)CC[C@H]1C, C18H27N3O

Rotational constants (GHz): 0.359, 0.157, 0.123

49
CN/C(=C\c1ccnnc1)[C@H]1[C@H](C[C@H]2CCOC2)CC[C@H]1C C18H27N3O
H -3.276 -0.943 -0.614
H 2.900 -2.431 0.453
N 1.519 -1.179 -0.515
C -2.772 3.500 -0.755
H -0.506 0.048 -1.336
C -0.263 -3.560 0.689
C -1.773 -2.420 -1.054
H -3.722 3.512 -0.224
H -0.785 -4.514 0.617
H -0.965 -2.568 -1.779
H -1.293 1.687 -3.084
H 0.911 -1.468 -1.260
C 1.428 -0.462 1.801
C -2.353 -1.018 -1.197
C -2.825 4.244 -2.078
H 0.580 -3.590 -0.001
H -0.354 2.597 -1.884
C 2.818 -0.084 2.027
H 3.643 -1.241 -0.617
C 2.784 -1.898 -0.492
H -1.040 -0.585 1.522
C 0.839 -0.852 0.643
H 2.789 -2.621 -1.304
H -2.624 5.310 -1.987
C 3.443 -0.260 3.252
C -1.276 -0.122 -0.576
C -0.661 -0.970 0.574
H -2.522 1.079 0.682
H -3.211 1.602 -1.646
C -1.213 -2.418 0.369
H 0.777 -0.375 2.661
N 5.447 0.777 2.418
H 5.295 0.049 4.314
H -2.500 -3.215 -1.217
C 4.755 0.180 3.386
C -1.767 1.236 -0.095
H -0.935 1.771 0.376
H -2.071 -2.504 1.042
H -2.587 -0.745 -2.225
C -1.355 2.448 -2.306
H 2.934 -0.736 4.079
C 3.594 0.585 1.064
N 4.843 0.994 1.247
O -1.810 3.661 -2.899
H -3.797 4.112 -2.562
C -2.346 2.103 -1.199
H 3.173 0.824 0.096
H -2.004 3.927 -0.106
H 0.137 -3.470 1.699

CN/C(=C\c1ncn(/C=C/c2ncc(SC)cc2N)n1)OC, C14H18N6OS

Rotational constants (GHz): 0.962, 0.069, 0.064

40
CN/C(=C\c1ncn(/C=C/c2ncc(SC)cc2N)n1)OC C14H18N6OS
N 0.418 -1.145 0.663
C 1.460 -4.317 2.197
N -0.164 -0.138 1.368
H 3.303 -4.881 0.353
C -0.956 2.724 -2.513
N 0.210 -1.701 2.852
H -1.021 1.765 1.466
H -2.799 5.777 -4.813
H 1.117 -4.929 5.439
N 1.035 -4.287 3.485
C 1.602 -5.158 4.494
H -2.366 7.494 -4.796
C 2.580 -5.657 0.604
H 2.679 -5.023 4.610
N -1.205 3.576 -0.287
H -0.964 1.801 -4.312
S -2.145 6.611 -2.645
C -1.577 4.742 -0.785
C -0.453 1.308 -0.525
H -0.797 0.763 -3.028
C -2.087 6.507 -4.436
N -0.607 1.688 -3.378
C 0.634 -2.073 1.592
O 2.087 -5.480 1.920
H -1.824 5.521 -0.073
C -1.652 4.998 -2.161
C -0.882 2.572 -1.119
C 1.261 -3.327 1.281
H 0.680 -3.384 3.770
C -0.275 -0.495 2.660
H 3.062 -6.628 0.599
H 1.561 -3.464 0.258
H 0.010 0.554 -1.145
H -0.708 0.150 3.405
H 1.766 -5.646 -0.121
C -0.584 1.055 0.781
C -1.339 3.963 -3.028
H 1.412 -6.201 4.253
H -1.391 4.091 -4.101
H -1.083 6.274 -4.784

CN/C(=C\c1ncn(/C=C\c2ncc(SC)cc2N)n1)OC, C14H18N6OS

Rotational constants (GHz): 0.415, 0.125, 0.105

40
CN/C(=C\c1ncn(/C=C\c2ncc(SC)cc2N)n1)OC C14H18N6OS
H 3.931 -3.751 1.077
C 3.336 -3.564 0.180
H -2.666 3.343 2.294
H -4.888 -1.569 -4.119
H -0.389 3.037 3.041
H -5.703 0.360 0.585
H 5.321 0.522 -0.806
H -3.357 -1.497 -3.233
C 3.482 -1.122 0.267
N 0.724 -0.648 1.284
O 4.748 -1.354 -0.137
H -0.332 2.284 -0.151
C 5.647 -0.260 -0.120
H -4.060 -0.014 -3.942
C -4.210 0.260 -0.976
C -2.758 1.762 0.804
N -0.012 1.308 1.915
N 1.280 1.534 1.536
C -4.278 -0.963 -3.455
C -2.075 2.558 1.841
C -2.190 1.465 -0.447
C -2.943 0.686 -1.334
H -1.281 -0.395 1.994
C -4.706 0.650 0.276
H 3.673 0.955 0.647
C -0.839 2.378 2.313
H 5.740 0.152 0.885
S -5.264 -0.723 -1.975
H 1.815 -2.149 0.604
H -2.518 0.444 -2.299
C 3.028 0.095 0.678
H 2.538 -4.300 0.129
N 2.727 -2.249 0.178
H 6.602 -0.658 -0.445
N -0.970 1.968 -0.860
C -0.314 0.011 1.753
H 3.977 -3.692 -0.688
C 1.693 0.325 1.158
N -4.004 1.378 1.128
H -0.507 1.435 -1.577

CN/C(=N/C1(Cl)CCCCC1)c1cc(F)nc(C(C)=O)n1, C14H18ClFN4O

Rotational constants (GHz): 0.377, 0.216, 0.173

39
CN/C(=N/C1(Cl)CCCCC1)c1cc(F)nc(C(C)=O)n1 C14H18ClFN4O
H 4.774 -0.754 0.029
H 0.869 -1.162 -0.123
C 3.834 1.048 0.624
C 0.191 2.981 1.317
C 1.387 3.658 1.117
C -2.641 0.170 3.093
C -1.959 -1.402 -2.846
H 3.269 -0.986 0.964
H -0.940 1.388 3.368
C 0.312 -2.085 -2.019
H 1.011 -2.916 -1.910
H 3.170 -0.482 -0.709
Cl -0.338 1.023 -1.599
H -2.971 0.524 4.065
H 0.816 -1.317 -2.611
C -0.941 0.755 1.445
O 4.869 1.650 0.769
C -0.949 -2.541 -2.744
H -0.741 3.498 1.482
H -1.398 -3.373 -2.193
C -1.058 -0.411 -0.675
H -0.700 -2.914 -3.738
H -1.555 -0.611 -3.480
N 1.445 0.975 1.029
N -1.482 -0.078 0.646
C 0.279 1.603 1.240
H -0.456 -2.316 -0.022
H -3.456 0.259 2.379
C -2.290 -0.838 -1.471
F 1.377 4.982 1.148
C 2.510 1.749 0.868
C 3.766 -0.392 0.200
N -1.530 0.991 2.658
H -2.878 -1.751 -3.317
N 2.539 3.087 0.897
H -2.366 -0.884 3.156
H -2.974 0.008 -1.536
H -2.777 -1.604 -0.862
C -0.016 -1.528 -0.640